## Calculated enthalpies of isomers (gas phase, 298.15 K)

### C14H25NO2S (±1.2 kJ/mol)

isomer: ΔH relative to the lowest isomer listed (kJ/mol)
- CC(C)[C@@]12CCCS[C@@H]1CC[C@@H](C[N+](=O)[O-])CC2: 0.0
- CC(C)[C@@]12CCCS[C@H]1CC[C@H](C[N+](=O)[O-])CC2: 5.4
- CC(C)[C@@]12CCCS[C@@H]1CC[C@H](C[N+](=O)[O-])CC2: 10.5
- CC(C)[C@@]12CCCS[C@H]1CC[C@@H](C[N+](=O)[O-])CC2: 12.0

### C11H17BO5 (±3 kJ/mol)

- COc1ccc(C(CB(O)O)(OC)OC)cc1: 0.0
- COc1ccc(CC(OC)(OC)B(O)O)cc1: 30.9

### C11H10F6N2O4S (±1.4 kJ/mol)

- COC(=O)[C@@]1(OC(F)(F)F)CCc2nsnc2C[C@H]1OC(F)(F)F: 0.0
- COC(=O)[C@@]1(OC(F)(F)F)CCc2nsnc2C[C@@H]1OC(F)(F)F: 2.4

### C11H14N2O3 (±1.1 kJ/mol)

- CO/C(C[N+](=O)[O-])=N/CCc1ccccc1: 0.0
- CO/C(C[N+](=O)[O-])=N\CCc1ccccc1: 20.5

### C19H25NO (±1.3 kJ/mol)

- C=Cc1cccc(/C=C/[C@@H]2CC[C@@H]3OCCCC[C@@]23N)c1: 0.0
- C=Cc1cccc(/C=C/[C@@H]2CC[C@H]3OCCCC[C@@]23N)c1: 5.6
- C=Cc1cccc(/C=C\[C@@H]2CC[C@@H]3OCCCC[C@@]23N)c1: 7.0
- C=Cc1cccc(/C=C\[C@@H]2CC[C@@H]3OCCCC[C@]23N)c1: 10.1

### C11H12N2O2 (±1 kJ/mol)

- NC(=O)[C@@H]1CC[C@H](c2ccncc2)C1=O: 0.0
- NC(=O)[C@@H]1CC[C@@H](c2ccncc2)C1=O: 1.2

### C16H24OS (±3 kJ/mol)

- CO[C@@H]1CC[C@@H](C(C)C)S[C@H]1Cc1ccccc1: 0.0
- CS[C@@H]1CCC[C@H](OCCc2ccccc2)CC1: 23.1
- CO[C@@H]1CSCC[C@@H]1C#C[C@@]12CCCC[C@@H]1CC2: 230.7

### C13H23ClN2O3S (±1.3 kJ/mol)

- CC(=O)NCS(=O)(=O)[C@@H]1CCCC[C@@]2(Cl)CCC[C@H]2N1: 0.0
- CC(=O)NCS(=O)(=O)[C@@H]1CCCC[C@]2(Cl)CCC[C@H]2N1: 1.8
- CC(=O)NCS(=O)(=O)[C@@H]1CCCC[C@]2(Cl)CCC[C@@H]2N1: 3.6
- CC(=O)NCS(=O)(=O)[C@@H]1CCCC[C@@]2(Cl)CCC[C@@H]2N1: 9.7